Heats of reaction (calculated, isolated molecules, 298.15 K, ±0.6 kcal/mol)

reaction: heat of reaction (kcal/mol)
- C#CCCC(C)C=O + methylamine, CN -> C#CCCC(C)C=NC + water, O: -5.0
- C#CCCC(C)C=O + methanol, CO -> C#CCCC(C)C(O)OC: -11.1